Calculated proton affinities of CC(C)(C)c1cc2c(B(O)OC(N)=O)nccc2cn1 (isolated molecules, 298.15 K, ±0.7 kcal/mol)

ion formed: atom; proton affinity (kcal/mol)
CC(C)(C)c1cc2c(B(O)OC(N)=O)[nH+]ccc2cn1: N; 234.6
CC(C)(C)c1cc2c(B(O)OC(N)=O)nccc2c[nH+]1: N; 232.2
CC(C)(C)c1cc2c(B(O)OC(N)=[OH+])nccc2cn1: O; 212.6